# Bonds broken and formed (calculated, gas phase, 298.15 K, bond dissociation enthalpies in kJ/mol, machine-learned potential, ±2 kJ/mol)

N#CCS(N)(=O)=O + O (water) → N#CCS(=O)(=O)O + N (ammonia); broken S-N in N#CCS(N)(=O)=O 336.3, O-H in O (water) 496.4; formed S-O in N#CCS(=O)(=O)O 382.6, N-H in N (ammonia) 448.6; ΔH 832.7 - 831.2 = 1.5 kJ/mol

FCOc1cccc(C2CC2)c1 + Br (hydrogen bromide) → BrCOc1cccc(C2CC2)c1 + F (hydrogen fluoride); broken C-F in FCOc1cccc(C2CC2)c1 482.7, Br-H in Br (hydrogen bromide) 364.7; formed C-Br in BrCOc1cccc(C2CC2)c1 286.0, F-H in F (hydrogen fluoride) 570.3; ΔH 847.4 - 856.3 = -8.9 kJ/mol

CN(C)c1csc(C#N)n1 + O (water) → N#CO + CN(C)c1cscn1; broken C-C in CN(C)c1csc(C#N)n1 537.8, O-H in O (water) 496.4; formed C-O in N#CO 491.9, C-H in CN(C)c1cscn1 466.1; ΔH 1034.2 - 958.0 = 76.2 kJ/mol